Molecules in contact, computed (isolated molecules, best geometry found, against the relaxed molecules far apart, from a machine-learned potential, ±0.4 kJ/mol)

pair,binding energy (kJ/mol),closest contact
C#C with c1ccc2ccccc2c1,11,H···C 2.75 Å
Clc1ccccc1 with NN,17,H···H 2.39 Å
CNC(=O)C[SiH3] with Fc1ccccc1,21,H···H 2.48 Å
C/C=N/N with Br,32,N···H 1.71 Å
C=NCC(=C)C with c1cc[nH]c1,33,N···H 1.98 Å
CO with F,41,O···H 1.67 Å

22
C#C and c1ccc2ccccc2c1, binding energy 11 kJ/mol
C 1.6807 3.2525 -0.9413
C 1.4079 2.1081 -1.1964
H 1.9215 4.2608 -0.7130
H 1.1649 1.0960 -1.4193
C -1.2187 0.3462 2.4077
C -0.0083 -0.3121 2.7218
C 0.7144 -0.9360 1.7393
C 0.2613 -0.9319 0.3966
C 0.9935 -1.5572 -0.6430
C 0.5354 -1.5320 -1.9357
C -0.6792 -0.8805 -2.2481
C -1.4061 -0.2655 -1.2614
C -0.9557 -0.2737 0.0819
C -1.6811 0.3644 1.1182
H -1.7780 0.8375 3.1911
H 0.3466 -0.3188 3.7426
H 1.6434 -1.4385 1.9747
H 1.9243 -2.0531 -0.4003
H 1.1031 -2.0102 -2.7213
H -1.0306 -0.8656 -3.2699
H -2.3331 0.2404 -1.4972
H -2.6062 0.8693 0.8729

18
Clc1ccccc1 and NN, binding energy 17 kJ/mol
Cl -0.3752 2.2458 0.7246
C -0.9372 0.6471 0.3407
C -0.1241 -0.4448 0.6149
C -0.5908 -1.7168 0.2984
C -1.8460 -1.8876 -0.2748
C -2.6440 -0.7797 -0.5383
C -2.1930 0.4991 -0.2326
H 0.8537 -0.2980 1.0538
H 0.0334 -2.5744 0.5044
H -2.2011 -2.8793 -0.5147
H -3.6216 -0.9071 -0.9805
H -2.8003 1.3695 -0.4307
N 2.7411 0.8832 -0.8098
N 2.8988 0.9275 0.6150
H 1.9017 0.3511 -0.9967
H 2.5889 1.8109 -1.1863
H 3.8863 1.0195 0.8028
H 2.4294 1.7340 1.0098